Proton affinities of CC(=O)c1ccon1 (computed, gas phase, 298.15 K, ±1.9 kJ/mol)

| ion formed | atom | proton affinity (kJ/mol) |
| --- | --- | --- |
| CC(=O)c1cco[nH+]1 | N | 835 |
| CC(=[OH+])c1ccon1 | O | 812 |